Conformers, computed (isolated molecules, atoms numbered as in the SMILES, hydrogens last, from a machine-learned potential, ±0.1 kcal/mol)

**CC[C@]12[C@@H](CCCC[C@H]1C(=O)OC)CCC[C@H]2C(F)F**

conformer: shape | energy above the lowest (kcal/mol)
1: C1-C2-C3-C4 162°; C8-C9-C10-O11 64°; C9-C10-O12-C13 -179°; C16-C17-C18-F19 -72°; C2 on C3 axial; C9 on C3 equatorial; C5 on C4 equatorial; C18 on C17 equatorial | 0.00
2: C1-C2-C3-C4 70°; C8-C9-C10-O11 -19°; C9-C10-O12-C13 178°; C16-C17-C18-F19 -44°; C2 on C3 axial; C9 on C3 equatorial; C5 on C4 equatorial; C18 on C17 equatorial | 2.91
3: C1-C2-C3-C4 56°; C8-C9-C10-O11 32°; C9-C10-O12-C13 -178°; C16-C17-C18-F19 -63° | 3.12
4: C1-C2-C3-C4 162°; C8-C9-C10-O11 -120°; C9-C10-O12-C13 -178°; C16-C17-C18-F19 50° | 3.99
5: C1-C2-C3-C4 167°; C8-C9-C10-O11 49°; C9-C10-O12-C13 -179°; C16-C17-C18-F19 -161° | 4.02

**CC[C@]12[C@H](OC[N+](=O)[O-])CS[C@H]1CC[C@@]2(N)[C@H](CN)c1nn[nH]n1**

1: C1-C2-C3-C4 54°; C3-C4-O5-C6 161°; C4-O5-C6-N7 89°; O5-C6-N7-O8 16°; C14-C15-N16-H40 179°; hydrogen bond N16-H···N24 2.21 Å | 0.00
2: C1-C2-C3-C4 143°; C3-C4-O5-C6 -180°; C4-O5-C6-N7 -77°; O5-C6-N7-O8 180°; C14-C15-N16-H40 52°; hydrogen bond N16-H···N21 2.23 Å | 2.30
3: C1-C2-C3-C4 136°; C3-C4-O5-C6 165°; C4-O5-C6-N7 93°; O5-C6-N7-O8 -175°; C14-C15-N16-H40 177° | 2.73
4: C1-C2-C3-C4 52°; C3-C4-O5-C6 170°; C4-O5-C6-N7 91°; O5-C6-N7-O8 -168°; C14-C15-N16-H40 173° | 2.90
5: C1-C2-C3-C4 54°; C3-C4-O5-C6 170°; C4-O5-C6-N7 90°; O5-C6-N7-O8 -166°; C14-C15-N16-H40 -67° | 4.64

**CC[C@]12[C@H](OC[N+](=O)[O-])CS[C@@H]1CC[C@@]2(N)[C@H](CN)c1nn[nH]n1**

1: C1-C2-C3-C4 -52°; C3-C4-O5-C6 176°; C4-O5-C6-N7 92°; O5-C6-N7-O8 -167°; C14-C15-N16-H40 177°; hydrogen bond N16-H···N24 2.29 Å | 0.00
2: C1-C2-C3-C4 162°; C3-C4-O5-C6 179°; C4-O5-C6-N7 -76°; O5-C6-N7-O8 177°; C14-C15-N16-H40 172° | 0.09
3: C1-C2-C3-C4 -56°; C3-C4-O5-C6 79°; C4-O5-C6-N7 80°; O5-C6-N7-O8 -179°; C14-C15-N16-H40 -62°; hydrogen bond N16-H···N19 2.10 Å | 1.08
4: C1-C2-C3-C4 162°; C3-C4-O5-C6 -155°; C4-O5-C6-N7 -76°; O5-C6-N7-O8 -121°; C14-C15-N16-H40 170°; hydrogen bond N16-H···N24 2.26 Å | 2.07
5: C1-C2-C3-C4 162°; C3-C4-O5-C6 -164°; C4-O5-C6-N7 -77°; O5-C6-N7-O8 80°; C14-C15-N16-H40 -63° | 2.39

**CC[C@]12[C@H](OC[N+](=O)[O-])CS[C@@H]1CC[C@@]2(N)[C@@H](CN)c1nn[nH]n1**

1: C1-C2-C3-C4 162°; C3-C4-O5-C6 155°; C4-O5-C6-N7 -92°; O5-C6-N7-O8 173°; C14-C15-N16-H40 -177° | 0.00
2: C1-C2-C3-C4 -48°; C3-C4-O5-C6 164°; C4-O5-C6-N7 90°; O5-C6-N7-O8 -171°; C14-C15-N16-H40 -57° | 0.20
3: C1-C2-C3-C4 -48°; C3-C4-O5-C6 164°; C4-O5-C6-N7 90°; O5-C6-N7-O8 14°; C14-C15-N16-H40 -57° | 0.26
4: C1-C2-C3-C4 56°; C3-C4-O5-C6 77°; C4-O5-C6-N7 78°; O5-C6-N7-O8 2°; C14-C15-N16-H40 -55° | 1.40
5: C1-C2-C3-C4 162°; C3-C4-O5-C6 175°; C4-O5-C6-N7 -160°; O5-C6-N7-O8 9°; C14-C15-N16-H40 62° | 1.44

**CC[C@]12[C@@H](CC[C@]1(N)[C@H](CN)c1nn[nH]n1)SC[C@@H]2OC[N+](=O)[O-]**

1: C1-C2-C3-C4 -157°; C6-C7-N8-H35 169°; C6-C7-C9-C10 174°; C7-C9-C10-N11 173°; C9-C10-N11-H40 69°; hydrogen bond N8-H···O20 2.25 Å | 0.00
2: C1-C2-C3-C4 -157°; C6-C7-N8-H35 166°; C6-C7-C9-C10 176°; C7-C9-C10-N11 171°; C9-C10-N11-H40 67° | 1.83
3: C1-C2-C3-C4 -156°; C6-C7-N8-H35 -173°; C6-C7-C9-C10 179°; C7-C9-C10-N11 -64°; C9-C10-N11-H40 -61°; hydrogen bond N8-H···N11 2.16 Å | 2.36
4: C1-C2-C3-C4 -156°; C6-C7-N8-H35 -75°; C6-C7-C9-C10 180°; C7-C9-C10-N11 -76°; C9-C10-N11-H40 27°; hydrogen bond N8-H···N16 2.27 Å; hydrogen bond N8-H···O20 2.18 Å | 5.11
5: C1-C2-C3-C4 53°; C6-C7-N8-H35 161°; C6-C7-C9-C10 -179°; C7-C9-C10-N11 -75°; C9-C10-N11-H40 34°; hydrogen bond N8-H···O20 2.00 Å; hydrogen bond N8-H···N13 2.25 Å | 7.81

**CC[C@]12C[C@H](C(=O)OC)C[C@H](NC)[C@H]1CCS[C@]2(F)COC**

1: C1-C2-C3-C4 74°; C4-C5-C6-O7 142°; C5-C6-O8-C9 -178°; C10-C11-N12-C13 65°; S17-C18-C20-O21 -80°; C2 on C3 equatorial; C18 on C3 axial; C6 on C5 equatorial; N12 on C11 equatorial; C15 on C14 equatorial; C2 on C3 axial; C4 on C3 equatorial; C11 on C14 axial; F19 on C18 axial; C20 on C18 equatorial | 0.00
2: C1-C2-C3-C4 81°; C4-C5-C6-O7 -16°; C5-C6-O8-C9 178°; C10-C11-N12-C13 71°; S17-C18-C20-O21 43° | 1.12
3: C1-C2-C3-C4 81°; C4-C5-C6-O7 -83°; C5-C6-O8-C9 -177°; C10-C11-N12-C13 -73°; S17-C18-C20-O21 165° | 1.40
4: C1-C2-C3-C4 81°; C4-C5-C6-O7 -24°; C5-C6-O8-C9 177°; C10-C11-N12-C13 -75°; S17-C18-C20-O21 161° | 1.62
5: C1-C2-C3-C4 81°; C4-C5-C6-O7 126°; C5-C6-O8-C9 -179°; C10-C11-N12-C13 -74°; S17-C18-C20-O21 163° | 2.06